Calculated tautomers (gas phase, 298.15 K, ±0.3 to 0.7 kcal/mol)

tautomer A                 tautomer B                 ΔH (A to B) (kcal/mol)  ΔG (A to B) (kcal/mol)
CC(C)(C)C1=CC=CCC1=O       CC(C)(C)C1C=CC=CC1=O       1.6                     1.9
CC(C)(C)c1ccccc1O          CC(C)(C)C1C=CC=CC1=O       17.6                    17.2
NC(C=O)=C(O)OCCO           NC(C=O)C(=O)OCCO           -13.4                   -12.9
NC(=CO)C(=O)OCCO           NC(C=O)C(=O)OCCO           0.8                     0.9
N=C(CO)C(=O)OCCO           NC(C=O)C(=O)OCCO           -5.7                    -5.1
N=C(C=O)C(O)OCCO           NC(C=O)C(=O)OCCO           -21.0                   -21.1
NC1=NNC(=O)C1              Nc1cc(O)n[nH]1             4.6                     4.8
N=C1CC(O)=NN1              Nc1cc(O)n[nH]1             -10.1                   -10.6
Nc1cc(=O)[nH][nH]1         Nc1cc(O)n[nH]1             -1.4                    -2.1
NC1=NN=C(O)C1              Nc1cc(O)n[nH]1             -8.7                    -9.2
CSC(=O)C(O)OCCN            CSC(O)C(=O)OCCN            -6.5                    -5.5
CSC(O)=C(O)OCCN            CSC(O)C(=O)OCCN            -25.2                   -24.0
NCC1CCC(O)=C(Cc2ccccc2)C1  NCC1CCC(=O)C(Cc2ccccc2)C1  -9.0                    -9.0
NCC1CC=C(O)C(Cc2ccccc2)C1  NCC1CCC(=O)C(Cc2ccccc2)C1  -9.7                    -10.1
CCC(C)CCC(=N)O             CCC(C)CCC(N)=O             -11.8                   -12.0
CCC(C)CC=C(N)O             CCC(C)CCC(N)=O             -22.8                   -22.9